Conformers, computed (isolated molecules, atoms numbered as in the SMILES, hydrogens last, machine-learned potential, ±0.4 kJ/mol)

C=C/C=C(/Cl)C(=O)C(C)C

conformer	shape	energy above the lowest (kJ/mol)
1	C1-C2-C3-C4 -180°; C3-C4-C6-O7 -26°; C4-C6-C8-C9 172°	0.00
2	C1-C2-C3-C4 180°; C3-C4-C6-O7 -13°; C4-C6-C8-C9 -151°	1.70
3	C1-C2-C3-C4 -179°; C3-C4-C6-O7 -19°; C4-C6-C8-C9 91°	1.78
4	C1-C2-C3-C4 -179°; C3-C4-C6-O7 -42°; C4-C6-C8-C9 -39°	12.21

C=C/C=C(\Cl)C(=O)C(C)C

conformer	shape	energy above the lowest (kJ/mol)
1	C1-C2-C3-C4 180°; C3-C4-C6-O7 7°; C4-C6-C8-C9 76°	0.00
2	C1-C2-C3-C4 180°; C3-C4-C6-O7 179°; C4-C6-C8-C9 158°	4.39
3	C1-C2-C3-C4 -180°; C3-C4-C6-O7 13°; C4-C6-C8-C9 56°	14.28

CS(=O)(=O)C1=CCC[C@H]1C#N

conformer	shape	energy above the lowest (kJ/mol)
1	C1-S2-C5-C6 -107°	0.00
2	C1-S2-C5-C6 110°	12.80

CP(C)[C@H]1CC[C@H](OC(F)(F)F)C1=O

conformer	shape	energy above the lowest (kJ/mol)
1	C1-P2-C4-C5 -79°; C6-C7-O8-C9 137°; C7-O8-C9-F10 -65°	0.00
2	C1-P2-C4-C5 177°; C6-C7-O8-C9 103°; C7-O8-C9-F10 -176°	4.48
3	C1-P2-C4-C5 77°; C6-C7-O8-C9 141°; C7-O8-C9-F10 180°	5.74
4	C1-P2-C4-C5 -87°; C6-C7-O8-C9 102°; C7-O8-C9-F10 -57°	6.23
5	C1-P2-C4-C5 -88°; C6-C7-O8-C9 104°; C7-O8-C9-F10 65°	6.31

CP(C)[C@H]1CC[C@@H](OC(F)(F)F)C1=O

conformer	shape	energy above the lowest (kJ/mol)
1	C1-P2-C4-C5 -88°; C6-C7-O8-C9 -93°; C7-O8-C9-F10 58°	0.00
2	C1-P2-C4-C5 177°; C6-C7-O8-C9 -97°; C7-O8-C9-F10 -64°	0.68
3	C1-P2-C4-C5 -83°; C6-C7-O8-C9 -155°; C7-O8-C9-F10 62°	2.43
4	C1-P2-C4-C5 172°; C6-C7-O8-C9 -174°; C7-O8-C9-F10 -66°	6.41

CC(=O)CNC(=O)[C@H](N)[SiH3]

conformer	shape	energy above the lowest (kJ/mol)
1	C1-C2-C4-N5 178°; C2-C4-N5-C6 -171°; C4-N5-C6-O7 -1°; N5-C6-C8-N9 -12°; C6-C8-N9-H18 -87°	0.00
2	C1-C2-C4-N5 -171°; C2-C4-N5-C6 79°; C4-N5-C6-O7 17°; N5-C6-C8-N9 24°; C6-C8-N9-H18 75°; hydrogen bond N5-H···N9 2.16 Å	0.40
3	C1-C2-C4-N5 173°; C2-C4-N5-C6 -78°; C4-N5-C6-O7 -18°; N5-C6-C8-N9 -22°; C6-C8-N9-H18 162°; hydrogen bond N5-H···N9 2.14 Å	1.63
4	C1-C2-C4-N5 -166°; C2-C4-N5-C6 76°; C4-N5-C6-O7 13°; N5-C6-C8-N9 -5°; C6-C8-N9-H18 151°	3.27
5	C1-C2-C4-N5 -30°; C2-C4-N5-C6 95°; C4-N5-C6-O7 -6°; N5-C6-C8-N9 14°; C6-C8-N9-H18 84°	3.89